Computed positions (pm), relaxed molecules. Atoms in no particular order

atom,x (pm),y (pm),z (pm)
C1,2.2,200.7,-344.3
H2,117.5,54.6,-231.5
O3,-41.0,24.4,-15.1
N4,97.7,9.1,11.6
C5,1.1,-103.7,208.8
C6,-67.4,91.5,-131.2
H7,-97.9,-132.6,448.5
H8,213.5,-71.4,152.0
H9,16.6,-261.5,491.9
H10,-62.4,-173.3,152.6
O11,-182.0,110.9,-159.0
H12,-62.6,-20.0,239.4
C13,49.9,137.9,-213.7
H14,-76.7,273.1,-325.1
C15,-48.6,100.3,-437.9
N16,-85.2,19.4,-511.7
C17,111.3,-53.9,121.4
H18,-101.6,-287.8,361.8
H19,106.2,210.5,-155.1
C20,-36.4,-214.4,409.8
O21,60.8,-166.2,319.5
H22,85.1,252.3,-392.4

SMILES: COC/C=N\OC(=O)CCC#N

atom,x (pm),y (pm),z (pm)
H1,191.5,-396.7,283.3
H2,7.7,438.6,27.5
O3,-170.6,289.2,-70.9
H4,-189.9,107.6,-226.2
H5,-53.8,32.1,-314.6
C6,-153.4,-31.6,-16.0
O7,-88.5,-48.1,-134.9
C8,200.4,-328.1,78.8
C9,-116.7,-100.2,92.8
H10,94.8,153.0,-168.4
C11,31.2,-258.2,219.7
C12,55.0,359.2,-29.1
N13,-4.1,170.6,-169.1
C14,-51.8,271.6,-89.2
S15,107.6,-225.3,-21.9
H16,-25.7,-250.7,311.2
C17,-4.3,-190.6,105.3
C18,148.2,-336.7,204.8
H19,-176.8,-86.2,181.6
H20,-235.8,38.5,-16.0
H21,288.0,-377.0,39.8
H22,117.7,402.0,-107.1
H23,118.5,300.4,37.1
C24,-89.3,66.9,-218.2

SMILES: CC(=O)NCO/C=C\c1cccs1

atom,x (pm),y (pm),z (pm)
O1,-93.3,127.3,-261.3
H2,-104.6,-26.9,-401.2
H3,27.2,142.0,283.2
H4,-31.0,82.0,-2.9
C5,98.9,79.0,230.4
C6,-37.2,-125.2,274.6
H7,-150.1,71.5,126.4
H8,87.7,-214.7,49.1
F9,123.1,95.7,-306.1
C10,-75.6,14.7,70.2
H11,37.5,-163.2,344.6
C12,16.2,173.9,-323.2
H13,179.7,-68.8,11.4
S14,-173.8,-107.6,-22.6
H15,-242.7,-4.3,-290.2
F16,43.4,293.3,-273.9
H17,148.9,140.0,155.1
H18,173.9,45.7,302.2
C19,29.7,-41.3,166.3
H20,-109.3,-65.9,331.2
S21,-67.6,-134.8,-194.0
C22,133.1,-125.5,92.1
F23,-1.4,185.9,-455.3
H24,-89.4,-210.6,231.4
C25,-134.7,-4.8,-298.8
H26,211.3,-157.3,161.1

SMILES: CC(C)(C)CSSCOC(F)(F)F

atom,x (pm),y (pm),z (pm)
H1,-82.0,122.1,-134.5
F2,1.5,-217.7,171.4
O3,-82.4,-43.9,60.8
C4,17.8,84.6,-110.5
H5,83.7,283.3,-56.4
H6,35.6,182.9,81.9
Br7,269.9,138.1,16.0
H8,-40.5,-122.1,-126.3
H9,74.5,79.0,-203.3
F10,-167.9,-248.4,43.6
C11,-108.6,-158.9,123.5
F12,-189.6,-133.7,224.7
H13,100.9,-93.8,-21.8
C14,4.4,-54.6,-53.7
C15,82.9,182.9,-15.6

SMILES: FC(F)(F)OCCCBr

atom,x (pm),y (pm),z (pm)
H1,-131.6,32.9,84.0
H2,56.6,-158.5,-325.8
H3,-110.5,-102.0,-344.5
C4,13.5,-123.5,88.1
H5,-27.8,134.0,-362.3
C6,49.4,59.5,-343.4
C7,-62.6,119.6,325.1
C8,-112.4,-23.1,293.6
C9,-12.4,-76.7,-305.1
H10,82.7,-175.1,154.3
C11,-55.2,-6.8,150.7
H12,-95.3,15.0,-125.8
H13,-139.9,193.6,305.1
H14,131.0,67.1,237.5
C15,34.5,106.7,205.6
C16,-3.0,-34.0,-156.7
H17,-218.5,-44.5,303.7
H18,203.5,28.0,-191.2
H19,-20.0,138.2,423.3
H20,121.5,61.7,-424.7
H21,-55.5,-97.8,349.1
O22,-65.1,-212.9,7.9
H23,101.5,167.2,-149.7
H24,51.0,193.5,142.1
H25,123.6,-196.2,-86.0
C26,103.1,70.2,-199.0
C27,38.1,-136.2,-55.9

SMILES: C1CC([C@@H]2O[C@@H]2C2CCC2)C1

atom,x (pm),y (pm),z (pm)
C1,-70.5,-121.4,-9.3
H2,-88.9,13.9,-171.4
H3,-199.7,-403.8,-90.3
N4,-25.5,210.1,63.6
H5,-162.9,-351.8,76.6
H6,-30.7,-378.2,-38.2
H7,31.1,370.9,182.7
H8,-189.6,53.1,-31.7
O9,3.6,-150.4,81.3
O10,-146.8,-210.1,-74.4
H11,127.7,353.4,36.3
F12,163.7,-9.8,-144.6
C13,156.0,82.7,-41.8
H14,153.5,244.0,173.0
C15,-133.6,-345.0,-27.8
H16,206.4,40.6,45.3
C17,-91.4,18.0,-62.7
H18,208.2,172.6,-74.2
C19,77.6,298.6,116.5
C20,11.9,112.5,-8.7

SMILES: C/N=C(\CF)CC(=O)OC